# Effects of one substituent, calculated (isolated molecules, 298.15 K, ±0.6 kcal/mol)

## Bond dissociation enthalpy

substituent: molecule, product, bond dissociation enthalpy (kcal/mol)
dimethylamino: C#CCNS(=O)(=O)c1cccc(N(C)C)c1, C#CCNS(=O)(=O)c1cc[c]c(N(C)C)c1 + [H], 111.4
isopropyl: C#CCNS(=O)(=O)c1cccc(C(C)C)c1, C#CCNS(=O)(=O)c1cc[c]c(C(C)C)c1 + [H], 112.4
vinyl: C#CCNS(=O)(=O)c1cccc(C=C)c1, C#CCNS(=O)(=O)c1cc[c]c(C=C)c1 + [H], 112.4
aminomethyl: C#CCNS(=O)(=O)c1cccc(CN)c1, C#CCNS(=O)(=O)c1cc[c]c(CN)c1 + [H], 112.7
methyl: C#CCNS(=O)(=O)c1cccc(C)c1, C#CCNS(=O)(=O)c1cc[c]c(C)c1 + [H], 112.8
carbamoyl: C#CCNS(=O)(=O)c1cccc(C(N)=O)c1, C#CCNS(=O)(=O)c1cc[c]c(C(N)=O)c1 + [H], 113.6
mercapto: C#CCNS(=O)(=O)c1cccc(S)c1, C#CCNS(=O)(=O)c1cc[c]c(S)c1 + [H], 113.6
hydroxy: C#CCNS(=O)(=O)c1cccc(O)c1, C#CCNS(=O)(=O)c1cc[c]c(O)c1 + [H], 114.1
ethynyl: C#CCNS(=O)(=O)c1cccc(C#C)c1, C#CCNS(=O)(=O)c1cc[c]c(C#C)c1 + [H], 114.3
chloro: C#CCNS(=O)(=O)c1cccc(Cl)c1, C#CCNS(=O)(=O)c1cc[c]c(Cl)c1 + [H], 114.8
acetoxy: C#CCNS(=O)(=O)c1cccc(OC(C)=O)c1, C#CCNS(=O)(=O)c1cc[c]c(OC(C)=O)c1 + [H], 114.9
carboxy: C#CCNS(=O)(=O)c1cccc(C(=O)O)c1, C#CCNS(=O)(=O)c1cc[c]c(C(=O)O)c1 + [H], 115.3

## Condensation of the acid with methylamine with CN

substituent: molecule, product, reaction enthalpy (kcal/mol)
cyanomethyl: N#CCNC(CN)C(=O)O, CNC(=O)C(CN)NCC#N + O, -9.7
cyano: N#CNC(CN)C(=O)O, CNC(=O)C(CN)NC#N + O, -9.3
methoxymethyl: COCNC(CN)C(=O)O, CNC(=O)C(CN)NCOC + O, -9.1
H: NCC(N)C(=O)O, CNC(=O)C(N)CN + O, -8.4
isopropyl: CC(C)NC(CN)C(=O)O, CNC(=O)C(CN)NC(C)C + O, -7.7
tert-butyl: CC(C)(C)NC(CN)C(=O)O, CNC(=O)C(CN)NC(C)(C)C + O, -7.5